Bond lengths and angles, calculated (gas phase, atoms numbered as in the SMILES, hydrogens last):

CC(=O)c1cccc(C(N)=O)c1[N+](=O)[O-]:

bond: length (Å)
C1-C2: 1.507
C2=O3: 1.211
C2-C4: 1.500
C4:C5: 1.394
C5:C6: 1.389
C6:C7: 1.384
C7:C8: 1.396
C8-C9: 1.510
C9-N10: 1.350
C9=O11: 1.216
C8:C12: 1.390
C12-N13: 1.473
N13=O14: 1.213
N13-O15: 1.225
C12:C4: 1.399
C1-H16: 1.090
C1-H17: 1.090
C1-H18: 1.085
C5-H19: 1.079
C6-H20: 1.080
C7-H21: 1.080
N10-H22: 1.004
N10-H23: 1.004

angle: value (degrees)
C1-C2-O3: 121.1
C1-C2-C4: 118.3
O3-C2-C4: 120.6
C2-C4-C5: 120.9
C2-C4-C12: 121.5
C5-C4-C12: 117.5
C4-C5-C6: 121.2
C5-C6-C7: 119.8
C6-C7-C8: 120.9
C7-C8-C9: 115.5
C7-C8-C12: 118.0
C9-C8-C12: 126.4
C8-C9-N10: 117.5
C8-C9-O11: 119.3

CC(=O)c1cccc(C)c1C:

bond: length (Å)
C1-C2: 1.512
C2=O3: 1.216
C2-C4: 1.495
C4:C5: 1.398
C5:C6: 1.384
C6:C7: 1.388
C7:C8: 1.393
C8-C9: 1.505
C8:C10: 1.405
C10-C11: 1.505
C10:C4: 1.408
C1-H12: 1.088
C1-H13: 1.085
C1-H14: 1.091
C5-H15: 1.080
C6-H16: 1.080
C7-H17: 1.082
C9-H18: 1.089
C9-H19: 1.088
C9-H20: 1.090
C11-H21: 1.085
C11-H22: 1.090
C11-H23: 1.087

angle: value (degrees)
C1-C2-O3: 119.9
C1-C2-C4: 118.2
O3-C2-C4: 121.8
C2-C4-C5: 118.0
C2-C4-C10: 121.7
C5-C4-C10: 120.3
C4-C5-C6: 120.7
C5-C6-C7: 119.1
C6-C7-C8: 121.4
C7-C8-C9: 118.9
C7-C8-C10: 119.9
C9-C8-C10: 121.2
C8-C10-C11: 119.2
C8-C10-C4: 118.6